Computed geometry (gas phase, Å, at the energy minimum):

49
C21H27N
C 1.55 2.20 0.70
H 1.54 2.39 -0.37
C -0.50 -1.56 -1.50
H -1.47 -1.98 -6.00
H 0.42 1.13 4.47
H 1.07 2.55 3.70
C -0.62 1.11 -0.03
C -1.39 -1.71 -2.61
H 3.16 0.79 0.61
H -2.45 0.12 -0.50
H -3.23 -1.78 -1.46
H 3.69 2.45 0.65
C -0.88 -1.79 -3.93
H 0.89 -1.78 -5.15
C 2.25 0.80 3.38
C -1.62 -0.03 0.20
C -2.17 0.03 1.62
C -1.07 0.12 2.68
C 2.97 1.76 1.08
H 2.68 0.64 4.37
H -2.81 -0.83 1.81
C 0.89 1.48 3.55
H -0.18 1.03 -1.03
H -1.15 2.06 0.01
C -1.81 -1.93 -4.98
C 0.50 1.14 1.02
H 1.00 0.16 0.99
C -3.15 -2.00 -4.70
H -1.52 0.23 3.67
C 0.51 -1.72 -4.14
H 1.30 3.14 1.19
C 0.85 -1.52 -1.76
H -0.49 -0.81 2.71
H -2.80 0.92 1.71
H 4.25 1.24 2.71
H 1.54 -1.41 -0.93
H -0.19 -1.62 0.59
H -0.75 2.20 2.38
C -2.80 -1.81 -2.45
C -1.01 -1.42 -0.10
H 3.26 2.65 3.01
N -3.66 -1.95 -3.44
C -0.13 1.29 2.41
C 1.36 -1.59 -3.07
H -1.77 -2.17 0.11
C 3.24 1.65 2.58
H 2.14 -0.19 2.93
H 2.43 -1.55 -3.23
H -3.88 -2.11 -5.49
SMILES: c1cc(C[C@H]2CC[C@H]3CCCCC[C@@H]3C2)c2cnccc2c1